**Conformers, calculated (isolated molecules, atoms numbered as in the SMILES, hydrogens last, machine-learned potential, ±0.4 kJ/mol)**

CC(=O)N1C[C@H](N(C)c2cccc(C#N)c2)C[C@@H](CCO)[C@@H]1C=O:

conformer: shape | ΔE (kJ/mol)
1: C1-C2-N4-C5 12°; C5-C6-N7-C8 -84°; C6-N7-C9-C10 -27°; C17-C18-C19-C20 -171°; C18-C19-C20-O21 54° | 0.0
2: C1-C2-N4-C5 -11°; C5-C6-N7-C8 -75°; C6-N7-C9-C10 -45°; C17-C18-C19-C20 -51°; C18-C19-C20-O21 -168° | 6.0
3: C1-C2-N4-C5 7°; C5-C6-N7-C8 -78°; C6-N7-C9-C10 -162°; C17-C18-C19-C20 -57°; C18-C19-C20-O21 -49° | 7.9
4: C1-C2-N4-C5 10°; C5-C6-N7-C8 156°; C6-N7-C9-C10 80°; C17-C18-C19-C20 -52°; C18-C19-C20-O21 80° | 10.6
5: C1-C2-N4-C5 4°; C5-C6-N7-C8 -74°; C6-N7-C9-C10 134°; C17-C18-C19-C20 -56°; C18-C19-C20-O21 -51° | 11.4

NCCOC(=O)CCF:

1: H10-N1-C2-C3 50°; N1-C2-C3-O4 60°; C2-C3-O4-C5 -99°; C3-O4-C5-O6 -5°; O4-C5-C7-C8 -121° | 0.0
2: H10-N1-C2-C3 -66°; N1-C2-C3-O4 60°; C2-C3-O4-C5 -102°; C3-O4-C5-O6 -6°; O4-C5-C7-C8 -47° | 1.0
3: H10-N1-C2-C3 176°; N1-C2-C3-O4 65°; C2-C3-O4-C5 -177°; C3-O4-C5-O6 0°; O4-C5-C7-C8 -175° | 1.1
4: H10-N1-C2-C3 57°; N1-C2-C3-O4 -62°; C2-C3-O4-C5 -180°; C3-O4-C5-O6 0°; O4-C5-C7-C8 -141° | 1.7
5: H10-N1-C2-C3 -61°; N1-C2-C3-O4 -60°; C2-C3-O4-C5 -85°; C3-O4-C5-O6 -1°; O4-C5-C7-C8 -179° | 3.5

C/C=C/C[N+](=O)[O-]:

1: C2-C3-C4-N5 -114°; C3-C4-N5-O6 -70° | 0.0
2: C2-C3-C4-N5 -1°; C3-C4-N5-O6 -88° | 5.4

CO[C@]1(C(=O)O)[C@H](C#N)C[C@H](N)[C@]1(F)Br:

1: C1-O2-C3-C4 65°; O2-C3-C4-O5 -147°; C3-C4-O6-H19 0°; C10-C11-N12-H24 -67°; hydrogen bond O6-H···O2 2.13 Å | 0.0
2: C1-O2-C3-C4 59°; O2-C3-C4-O5 -149°; C3-C4-O6-H19 177°; C10-C11-N12-H24 174° | 3.2
3: C1-O2-C3-C4 40°; O2-C3-C4-O5 -141°; C3-C4-O6-H19 178°; C10-C11-N12-H24 -64° | 3.4
4: C1-O2-C3-C4 63°; O2-C3-C4-O5 -145°; C3-C4-O6-H19 3°; C10-C11-N12-H24 -64°; hydrogen bond O6-H···O2 2.22 Å | 5.6
5: C1-O2-C3-C4 -72°; O2-C3-C4-O5 158°; C3-C4-O6-H19 6°; C10-C11-N12-H24 172°; hydrogen bond O6-H···O2 1.97 Å | 7.6

CO[C@]1(C(=O)O)[C@H](C#N)C[C@H](N)[C@@]1(F)Br:

1: C1-O2-C3-C4 69°; O2-C3-C4-O5 -153°; C3-C4-O6-H19 3°; C10-C11-N12-H24 -67°; hydrogen bond O6-H···O2 2.09 Å | 0.0
2: C1-O2-C3-C4 36°; O2-C3-C4-O5 -121°; C3-C4-O6-H19 179°; C10-C11-N12-H24 -64° | 2.3
3: C1-O2-C3-C4 62°; O2-C3-C4-O5 -158°; C3-C4-O6-H19 178°; C10-C11-N12-H24 174° | 3.6
4: C1-O2-C3-C4 -40°; O2-C3-C4-O5 67°; C3-C4-O6-H19 179°; C10-C11-N12-H24 -60° | 6.2
5: C1-O2-C3-C4 61°; O2-C3-C4-O5 15°; C3-C4-O6-H19 -179°; C10-C11-N12-H24 174° | 9.0

CO[C@]1(C(=O)O)[C@H](C#N)C[C@@H](N)[C@]1(F)Br:

1: C1-O2-C3-C4 56°; O2-C3-C4-O5 -149°; C3-C4-O6-H19 177°; C10-C11-N12-H24 -174° | 0.0
2: C1-O2-C3-C4 67°; O2-C3-C4-O5 -146°; C3-C4-O6-H19 0°; C10-C11-N12-H24 54°; hydrogen bond O6-H···O2 2.12 Å; hydrogen bond N12-H···O5 2.23 Å | 4.7
3: C1-O2-C3-C4 179°; O2-C3-C4-O5 -153°; C3-C4-O6-H19 -8°; C10-C11-N12-H24 -174°; hydrogen bond O6-H···O2 1.93 Å | 6.1
4: C1-O2-C3-C4 -63°; O2-C3-C4-O5 14°; C3-C4-O6-H19 180°; C10-C11-N12-H24 66° | 10.5
5: C1-O2-C3-C4 55°; O2-C3-C4-O5 -146°; C3-C4-O6-H19 178°; C10-C11-N12-H24 180° | 12.4